## Computed bond lengths and angles of CO[C@@H]1[C@H]2CSCS[C@H]2CC[C@@H]1B(O)O (gas phase, atoms numbered as in the SMILES, hydrogens last)

bond: length (Å)
C1-O2: 1.416
O2-C3: 1.433
C3-C4: 1.537
C4-C5: 1.528
C5-S6: 1.806
S6-C7: 1.801
C7-S8: 1.801
S8-C9: 1.814
C9-C10: 1.526
C10-C11: 1.527
C11-C12: 1.540
C12-B13: 1.585
B13-O14: 1.364
B13-O15: 1.360
C12-C3: 1.528
C9-C4: 1.533

angle: value (degrees)
C1-O2-C3: 114.2
O2-C3-C4: 111.1
O2-C3-C12: 107.1
C4-C3-C12: 112.7
C3-C4-C5: 109.8
C3-C4-C9: 109.1
C5-C4-C9: 114.2
C4-C5-S6: 113.8
C5-S6-C7: 97.7
S6-C7-S8: 114.5
C7-S8-C9: 100.5
S8-C9-C10: 113.6
S8-C9-C4: 112.9
C10-C9-C4: 112.2